Enthalpies of isomers, calculated (isolated molecules, 298.15 K)

C11H22 (±0.2 kcal/mol)

isomer	ΔH relative to the lowest isomer listed (kcal/mol)
CC(C)[C@@H]1CC[C@H]1C(C)(C)C	0.0
CC(C)[C@@H]1CC[C@@H]1C(C)(C)C	4.6

C7H3F3N4O2 (±0.7 kcal/mol)

isomer	ΔH relative to the lowest isomer listed (kcal/mol)
N#Cc1cc(/C=N/O)nnc1OC(F)(F)F	0.0
N#C[C@@H](C#COC(F)(F)F)Oc1nc[nH]n1	15.0